# Reaction enthalpies from bond strengths, computed (isolated molecules, 298.15 K, bond dissociation enthalpies in kcal/mol, from a machine-learned potential, ±0.5 kcal/mol)

O=C=CCC(F)(F)F + N → NF + O=C=CCC(F)F: ΔH 63.2 kcal/mol
  broken: F-C in O=C=CCC(F)(F)F 127.6, N-H in N 107.2
  formed: F-N in NF 69.7, C-H in O=C=CCC(F)F 101.9

CCC(C)(C)[N+](=O)[O-] + Cl → CCl + CCC(C)[N+](=O)[O-]: ΔH 10.0 kcal/mol
  broken: C-C in CCC(C)(C)[N+](=O)[O-] 84.5, Cl-H in Cl 103.0
  formed: C-Cl in CCl 83.6, C-H in CCC(C)[N+](=O)[O-] 93.9